**Calculated enthalpies of isomers (gas phase, 298.15 K)**

C7H11N3O3S (±0.6 kcal/mol):

{"isomer": "CCC[C@@H](C)Oc1nsc([N+](=O)[O-])n1", "delta_h_relative_to_the_lowest_isomer_listed_kcal_per_mol": 27.3}
{"isomer": "O=S(=O)(NC1CCCC1)c1ncon1", "delta_h_relative_to_the_lowest_isomer_listed_kcal_per_mol": 0.0}

C10H16O2S (±0.2 kcal/mol):

{"isomer": "O[C@@]12CS[C@@H]3CCC[C@H]3[C@H]1CCO2", "delta_h_relative_to_the_lowest_isomer_listed_kcal_per_mol": 9.3}
{"isomer": "O[C@@]12CS[C@H]3CCC[C@@H]3[C@@H]1CCO2", "delta_h_relative_to_the_lowest_isomer_listed_kcal_per_mol": 3.0}
{"isomer": "O[C@@]12CS[C@H]3CCC[C@@H]3[C@H]1CCO2", "delta_h_relative_to_the_lowest_isomer_listed_kcal_per_mol": 1.7}
{"isomer": "O[C@@]12CS[C@@H]3CCC[C@H]3[C@@H]1CCO2", "delta_h_relative_to_the_lowest_isomer_listed_kcal_per_mol": 0.0}

C5H6BNO5 (±0.5 kcal/mol):

{"isomer": "COC(=O)c1cc(B(O)O)on1", "delta_h_relative_to_the_lowest_isomer_listed_kcal_per_mol": 53.1}
{"isomer": "COC(=O)c1cc(B(O)O)no1", "delta_h_relative_to_the_lowest_isomer_listed_kcal_per_mol": 52.8}
{"isomer": "N#CCC(=O)OC(=O)CB(O)O", "delta_h_relative_to_the_lowest_isomer_listed_kcal_per_mol": 20.5}
{"isomer": "O=C(O)N(B(O)O)c1ccco1", "delta_h_relative_to_the_lowest_isomer_listed_kcal_per_mol": 0.0}

C9H10N6O3S2 (±0.3 kcal/mol):

{"isomer": "CS(=O)(=O)/C(=C(\\CCO)c1nnns1)c1nccnn1", "delta_h_relative_to_the_lowest_isomer_listed_kcal_per_mol": 1.5}
{"isomer": "CS(=O)(=O)/C(=C(/CCO)c1nnns1)c1nccnn1", "delta_h_relative_to_the_lowest_isomer_listed_kcal_per_mol": 0.0}

C8H9NO (±0.2 kcal/mol):

{"isomer": "C#C[C@@H]1C[C@H]1/C=C\\C(N)=O", "delta_h_relative_to_the_lowest_isomer_listed_kcal_per_mol": 0.4}
{"isomer": "C#C[C@@H]1C[C@H]1/C=C/C(N)=O", "delta_h_relative_to_the_lowest_isomer_listed_kcal_per_mol": 0.3}
{"isomer": "C#C[C@@H]1C[C@@H]1/C=C/C(N)=O", "delta_h_relative_to_the_lowest_isomer_listed_kcal_per_mol": 0.1}
{"isomer": "C#C[C@@H]1C[C@@H]1/C=C\\C(N)=O", "delta_h_relative_to_the_lowest_isomer_listed_kcal_per_mol": 0.0}

C12H14O2 (±0.2 kcal/mol):

{"isomer": "CC(=O)[C@@H]1C=CCC[C@@H]1c1ccco1", "delta_h_relative_to_the_lowest_isomer_listed_kcal_per_mol": 0.4}
{"isomer": "CC(=O)[C@@H]1C=CCC[C@H]1c1ccco1", "delta_h_relative_to_the_lowest_isomer_listed_kcal_per_mol": 0.0}

C8H7N7OS (±0.7 kcal/mol):

{"isomer": "NNc1c(Sc2ncc[nH]2)nnc2ocnc12", "delta_h_relative_to_the_lowest_isomer_listed_kcal_per_mol": 44.7}
{"isomer": "O=C(Nc1cnncn1)Nc1ncncc1S", "delta_h_relative_to_the_lowest_isomer_listed_kcal_per_mol": 0.0}

C10H16N2O3S (±0.7 kcal/mol):

{"isomer": "NC(=O)[C@@H]1CCC[C@H]2SC[C@@H]([N+](=O)[O-])[C@@H]2C1", "delta_h_relative_to_the_lowest_isomer_listed_kcal_per_mol": 32.3}
{"isomer": "O=S(=O)(Nc1cc[nH]c1)[C@@H]1CCCOCC1", "delta_h_relative_to_the_lowest_isomer_listed_kcal_per_mol": 12.8}
{"isomer": "CN(C)c1cccc(S(=O)(=O)NCCO)c1", "delta_h_relative_to_the_lowest_isomer_listed_kcal_per_mol": 10.4}
{"isomer": "C=C[C@@]1(C(N)=O)OC[C@@]2(N)OCCC[C@@H]2S1", "delta_h_relative_to_the_lowest_isomer_listed_kcal_per_mol": 0.0}